# Isomers, calculated (isolated molecules, 298.15 K, from a machine-learned potential, ±0.3 kcal/mol)

## C17H27N3OSi

{"isomer": "C[Si](C)(C)[C@H]1CCC[C@@H]2C[C@H](C=O)N[C@]21Cc1ccncn1", "relative_enthalpy_kcal_per_mol": 3.4}
{"isomer": "C[Si](C)(C)[C@H]1CCC[C@H]2C[C@H](C=O)N[C@@]21Cc1ccncn1", "relative_enthalpy_kcal_per_mol": 4.5}
{"isomer": "C[Si](C)(C)[C@H]1CCC[C@@H]2C[C@H](C=O)N[C@@]21Cc1ccncn1", "relative_enthalpy_kcal_per_mol": 0.0}
{"isomer": "C[Si](C)(C)[C@H]1CCC[C@H]2C[C@H](C=O)N[C@]21Cc1ccncn1", "relative_enthalpy_kcal_per_mol": 3.7}

## C13H11FO2

{"isomer": "O=C(O)[C@@H]1C=C[C@H](c2ccc(F)cc2)C=C1", "relative_enthalpy_kcal_per_mol": 0.0}
{"isomer": "O=C(O)[C@@H]1C=C[C@@H](c2ccc(F)cc2)C=C1", "relative_enthalpy_kcal_per_mol": 0.7}